## Computed conformers (gas phase, atoms numbered as in the SMILES, hydrogens last, ±0.1 kcal/mol)

### O=C(F)Cc1ccco1

conformer  shape                               relative energy (kcal/mol)
1          O1-C2-C4-C5 0°; C2-C4-C5-C6 1°      0.00
2          O1-C2-C4-C5 129°; C2-C4-C5-C6 119°  0.43
3          O1-C2-C4-C5 -122°; C2-C4-C5-C6 91°  0.72

### CN(CCC(=O)O)C(=O)CC(F)(F)F

conformer  shape                                                                                       relative energy (kcal/mol)
1          C1-N2-C3-C4 -114°; N2-C3-C4-C5 67°; C3-C4-C5-O6 14°; C4-C5-O7-H22 -179°; C1-N2-C8-O9 -173°  0.00
2          C1-N2-C3-C4 -93°; N2-C3-C4-C5 175°; C3-C4-C5-O6 -4°; C4-C5-O7-H22 180°; C1-N2-C8-O9 172°    1.46
3          C1-N2-C3-C4 -66°; N2-C3-C4-C5 -53°; C3-C4-C5-O6 81°; C4-C5-O7-H22 173°; C1-N2-C8-O9 167°    1.50
4          C1-N2-C3-C4 101°; N2-C3-C4-C5 -62°; C3-C4-C5-O6 95°; C4-C5-O7-H22 178°; C1-N2-C8-O9 -178°   1.93
5          C1-N2-C3-C4 69°; N2-C3-C4-C5 55°; C3-C4-C5-O6 -86°; C4-C5-O7-H22 -173°; C1-N2-C8-O9 -166°   2.09

### CC(=O)OCN(C)C(=O)CCC(=O)O

conformer  shape                                                                                                                       relative energy (kcal/mol)
1          C1-C2-O4-C5 -178°; C2-O4-C5-N6 170°; O4-C5-N6-C7 79°; C5-N6-C8-O9 168°; N6-C8-C10-C11 176°                                  0.00
2          C1-C2-O4-C5 180°; C2-O4-C5-N6 179°; O4-C5-N6-C7 -80°; C5-N6-C8-O9 -169°; N6-C8-C10-C11 175°                                 0.18
3          C1-C2-O4-C5 179°; C2-O4-C5-N6 176°; O4-C5-N6-C7 -79°; C5-N6-C8-O9 -167°; N6-C8-C10-C11 175°                                 0.22
4          C1-C2-O4-C5 -179°; C2-O4-C5-N6 -80°; O4-C5-N6-C7 97°; C5-N6-C8-O9 0°; N6-C8-C10-C11 -173°; hydrogen bond O14-H···O9 1.76 Å  0.43
5          C1-C2-O4-C5 180°; C2-O4-C5-N6 176°; O4-C5-N6-C7 -78°; C5-N6-C8-O9 -167°; N6-C8-C10-C11 178°                                 0.84

### CS(=O)(=O)[C@@H]1NC(=O)[C@@H]1c1ccco1

conformer  shape                                 relative energy (kcal/mol)
1          C1-S2-C5-N6 166°; C7-C9-C10-C11 -18°  0.00
2          C1-S2-C5-N6 58°; C7-C9-C10-C11 175°   0.57
3          C1-S2-C5-N6 -78°; C7-C9-C10-C11 -16°  2.73
4          C1-S2-C5-N6 162°; C7-C9-C10-C11 145°  2.83